Relaxed molecules, computed positions (Å). Atoms in no particular order

{"atoms": ["H", "S", "H", "C", "O", "H", "H", "H", "C", "O", "H", "C", "C", "C", "C", "O", "C", "H", "C", "C", "H", "C", "C", "H", "C", "H"],
 "positions": [[0.93, 1.14, -1.2], [-2.25, -0.12, -2.28], [-1.13, -1.7, -3.76], [2.68, -1.0, 0.52], [-0.33, 2.4, 1.49], [-0.84, -1.17, 2.97], [-0.08, 0.43, 3.2], [-2.81, 1.83, -0.32], [-1.2, 0.9, -1.39], [0.62, -1.79, 0.86], [-1.48, 2.94, -0.72], [0.11, 0.62, -1.67], [-0.4, -0.31, 2.47], [-0.94, -0.91, -3.04], [0.26, -0.42, -2.62], [-2.56, -0.15, 1.41], [0.78, -0.7, 1.65], [1.82, -2.79, -0.49], [2.02, -0.17, 1.48], [-1.09, 1.65, 0.92], [1.21, -0.78, -2.97], [-1.46, 0.31, 1.59], [-1.73, 1.92, -0.42], [2.4, 0.71, 1.98], [1.79, -1.96, 0.18], [3.68, -0.89, 0.14]]}

Bonds of each atom but hydrogen, with their lengths:
S2: C9 1.71, C14 1.71
C4: C19 1.43, C25 1.35, H26 1.08
O5: C20 1.21
C9: S2 1.71, C12 1.37, C23 1.50
O10: C17 1.36, C25 1.36
C12: H1 1.08, C9 1.37, C15 1.42
C13: H6 1.09, H7 1.09, C17 1.49, C22 1.51
C14: S2 1.71, H3 1.09, C15 1.36
C15: C12 1.42, C14 1.36, H21 1.07
O16: C22 1.21
C17: O10 1.36, C13 1.49, C19 1.36
C19: C4 1.43, C17 1.36, H24 1.08
C20: O5 1.21, C22 1.54, C23 1.51
C22: C13 1.51, O16 1.21, C20 1.54
C23: H8 1.09, C9 1.50, H11 1.09, C20 1.51
C25: C4 1.35, O10 1.36, H18 1.07

Double bonds: O5=C20, O16=C22
Aromatic bonds: S2:C9, S2:C14, C4:C19, C4:C25, C9:C12, O10:C17, O10:C25, C12:C15, C14:C15, C17:C19

SMILES: O=C(Cc1ccco1)C(=O)Cc1cccs1

Atoms in the order of the SMILES: O16, C22, C13, C17, C19, C4, C25, O10, C20, O5, C23, C9, C12, C15, C14, S2

{"atoms": ["H", "H", "C", "O", "C", "C", "H", "B", "H", "O", "H", "H", "C", "C", "H", "H", "H", "H", "C", "N", "C", "H", "H", "C", "C"],
 "positions": [[-2.8, 3.78, 1.76], [-0.06, 2.11, 0.27], [2.72, -0.79, 0.07], [-3.44, 1.55, 2.26], [-1.93, 0.94, 0.26], [-0.48, 1.21, -0.14], [-0.89, -1.33, -1.15], [-2.61, 1.93, 1.24], [0.74, -3.14, -1.33], [-2.35, 3.26, 1.09], [4.07, -3.0, 0.02], [-1.84, 2.42, -1.39], [0.48, 0.08, -0.27], [-1.57, 1.41, -1.13], [2.9, -3.97, -0.64], [3.74, -0.63, 0.41], [-2.17, -0.12, 0.34], [-3.56, 0.6, 2.31], [2.35, -2.02, -0.47], [3.3, -3.04, -0.63], [1.79, 0.24, 0.17], [2.1, 1.19, 0.59], [-1.65, 0.68, -1.93], [1.04, -2.19, -0.91], [0.12, -1.16, -0.8]]}

Bonds of each atom but hydrogen, with their lengths:
C3: H16 1.09, C19 1.39, C21 1.39
O4: B8 1.37, H18 0.96
C5: C6 1.53, B8 1.55, C14 1.51, H17 1.09
C6: H2 1.07, C5 1.53, C13 1.49, C14 1.49
B8: O4 1.37, C5 1.55, O10 1.36
O10: H1 0.96, B8 1.36
C13: C6 1.49, C21 1.39, C25 1.40
C14: C5 1.51, C6 1.49, H12 1.08, H23 1.09
C19: C3 1.39, N20 1.40, C24 1.39
N20: H11 1.01, H15 1.01, C19 1.40
C21: C3 1.39, C13 1.39, H22 1.08
C24: H9 1.08, C19 1.39, C25 1.39
C25: H7 1.08, C13 1.40, C24 1.39

Aromatic bonds: C3:C19, C3:C21, C13:C21, C13:C25, C19:C24, C24:C25

SMILES: Nc1ccc([C@H]2C[C@@H]2B(O)O)cc1

Atoms in the order of the SMILES: N20, C19, C3, C21, C13, C6, C14, C5, B8, O4, O10, C25, C24

{"atoms": ["O", "H", "C", "H", "H", "H", "B", "C", "C", "H", "O", "C", "O", "C", "O", "H", "O", "H"],
 "positions": [[2.86, -3.05, 0.72], [2.88, -0.6, -0.34], [0.35, -0.09, -0.48], [-0.35, 0.98, 1.71], [-2.62, 1.5, -1.17], [-0.95, 0.21, -2.17], [-1.96, 1.73, 0.96], [1.99, -2.48, 0.14], [2.27, -1.36, -0.84], [-3.14, 2.77, 2.08], [1.07, -0.79, -1.36], [-0.86, 0.46, -1.12], [-3.08, 2.47, 1.17], [-1.8, 1.2, -0.52], [-1.11, 1.51, 1.99], [0.92, -2.75, 0.26], [0.71, 0.04, 0.67], [2.81, -1.76, -1.69]]}

Bonds of each atom but hydrogen, with their lengths:
O1: C8 1.19
C3: O11 1.34, C12 1.48, O17 1.21
B7: O13 1.36, C14 1.58, O15 1.35
C8: O1 1.19, C9 1.51, H16 1.11
C9: H2 1.10, C8 1.51, O11 1.43, H18 1.08
O11: C3 1.34, C9 1.43
C12: C3 1.48, H6 1.08, C14 1.34
O13: B7 1.36, H10 0.96
C14: H5 1.09, B7 1.58, C12 1.34
O15: H4 0.97, B7 1.35
O17: C3 1.21

Double bonds: O1=C8, C3=O17, C12=C14

C12=C14 Z: C3 and B7 on the same side

SMILES: O=CCOC(=O)/C=C\B(O)O

Atoms in the order of the SMILES: O1, C8, C9, O11, C3, O17, C12, C14, B7, O15, O13

{"atoms": ["N", "H", "H", "B", "C", "H", "H", "C", "H", "O", "H", "H", "H", "C", "O", "H", "O", "H", "C", "C"],
 "positions": [[1.0, 0.72, -0.51], [-0.85, -0.87, 1.89], [-2.06, 0.68, -2.06], [-2.18, -0.88, 0.5], [-1.13, 0.2, -1.81], [-0.52, -0.1, -2.65], [3.54, 0.78, -0.33], [-0.42, 0.69, -0.58], [3.38, 1.16, 1.39], [-1.8, -1.01, 1.8], [3.6, -0.51, 0.88], [-4.05, -0.98, 0.96], [-0.34, -1.46, -0.63], [3.14, 0.44, 0.62], [1.05, -0.28, 1.52], [1.52, 1.25, -1.18], [-3.51, -0.88, 0.18], [-0.92, 1.47, -0.01], [-1.08, -0.67, -0.58], [1.64, 0.26, 0.59]]}

Bonds of each atom but hydrogen, with their lengths:
N1: C8 1.42, H16 1.00, C20 1.35
B4: O10 1.36, O17 1.37, C19 1.56
C5: H3 1.08, H6 1.08, C8 1.50, C19 1.51
C8: N1 1.42, C5 1.50, H18 1.09, C19 1.51
O10: H2 0.96, B4 1.36
C14: H7 1.09, H9 1.08, H11 1.09, C20 1.51
O15: C20 1.23
O17: B4 1.37, H12 0.95
C19: B4 1.56, C5 1.51, C8 1.51, H13 1.08
C20: N1 1.35, C14 1.51, O15 1.23

Double bond: O15=C20

SMILES: CC(=O)N[C@H]1C[C@@H]1B(O)O

Atoms in the order of the SMILES: C14, C20, O15, N1, C8, C5, C19, B4, O17, O10

{"atoms": ["C", "C", "C", "H", "C", "C", "C", "C", "H", "H", "H", "H", "H", "H", "H", "H", "H", "H", "C", "H"],
 "positions": [[-2.48, 0.39, 1.65], [0.58, -0.51, -0.17], [2.25, 1.46, -0.45], [1.27, 0.96, -2.38], [-1.67, -0.34, 0.87], [-2.12, -1.65, 0.29], [2.15, 0.76, -1.78], [1.93, -0.01, -0.5], [-2.06, -1.64, -0.8], [1.46, 2.14, -0.19], [-2.15, 1.33, 2.06], [2.74, -0.68, -0.23], [-3.48, 0.06, 1.89], [-1.49, -2.47, 0.65], [3.05, 0.58, -2.34], [-3.15, -1.87, 0.57], [-0.06, 1.1, 1.0], [0.32, -1.48, -0.59], [-0.33, 0.14, 0.57], [3.23, 1.75, -0.11]]}

Bonds of each atom but hydrogen, with their lengths:
C1: C5 1.34, H11 1.08, H13 1.08
C2: C8 1.48, H18 1.09, C19 1.34
C3: C7 1.51, C8 1.51, H10 1.07, H20 1.08
C5: C1 1.34, C6 1.50, C19 1.45
C6: C5 1.50, H9 1.09, H14 1.09, H16 1.09
C7: C3 1.51, H4 1.08, C8 1.51, H15 1.08
C8: C2 1.48, C3 1.51, C7 1.51, H12 1.09
C19: C2 1.34, C5 1.45, H17 1.09

Double bonds: C1=C5, C2=C19

C19=C2 E: C5 and C8 on opposite sides

SMILES: C=C(C)/C=C/C1CC1

Atoms in the order of the SMILES: C1, C5, C6, C19, C2, C8, C7, C3

{"atoms": ["C", "H", "C", "H", "C", "C", "C", "H", "C", "C", "H", "C", "H", "C", "H", "H", "H", "C", "H", "H", "H", "H", "C", "C"],
 "positions": [[-2.09, -0.81, -0.94], [-2.2, -2.91, -0.78], [0.24, 0.71, -1.18], [-0.34, 0.79, 1.49], [2.95, 0.22, 2.12], [-1.57, -2.04, -0.89], [1.59, 0.45, 2.36], [-3.9, 0.01, -1.74], [-0.97, 1.6, -1.1], [-1.2, 0.32, -1.08], [-3.77, 0.12, 0.01], [3.41, 0.15, 0.81], [-0.5, -2.19, -0.96], [0.71, 0.61, 1.29], [4.46, -0.03, 0.62], [2.89, 0.26, -1.27], [0.74, 0.6, -2.15], [1.17, 0.55, -0.02], [1.23, 0.5, 3.37], [-4.13, -1.44, -0.75], [-1.31, 2.62, -1.04], [3.63, 0.09, 2.95], [2.53, 0.31, -0.25], [-3.56, -0.52, -0.85]]}

Bonds of each atom but hydrogen, with their lengths:
C1: C6 1.34, C10 1.45, C24 1.50
C3: C9 1.50, C10 1.50, H17 1.10, C18 1.50
C5: C7 1.40, C12 1.39, H22 1.08
C6: C1 1.34, H2 1.08, H13 1.08
C7: C5 1.40, C14 1.39, H19 1.07
C9: C3 1.50, C10 1.30, H21 1.08
C10: C1 1.45, C3 1.50, C9 1.30
C12: C5 1.39, H15 1.08, C23 1.39
C14: H4 1.08, C7 1.39, C18 1.39
C18: C3 1.50, C14 1.39, C23 1.40
C23: C12 1.39, H16 1.08, C18 1.40
C24: C1 1.50, H8 1.09, H11 1.09, H20 1.09

Double bonds: C1=C6, C9=C10
Aromatic bonds: C5:C7, C5:C12, C7:C14, C12:C23, C14:C18, C18:C23

SMILES: C=C(C)C1=C[C@H]1c1ccccc1

Atoms in the order of the SMILES: C6, C1, C24, C10, C9, C3, C18, C23, C12, C5, C7, C14